**Bond lengths and angles (computed, gas phase, atoms numbered as in the SMILES, hydrogens last)**

O=C(Cc1ccc(F)cc1)O/N=C\CCO

| bond | length (Å) |
| --- | --- |
| O1=C2 | 1.203 |
| C2-C3 | 1.510 |
| C3-C4 | 1.509 |
| C4:C5 | 1.392 |
| C5:C6 | 1.392 |
| C6:C7 | 1.381 |
| C7-F8 | 1.344 |
| C7:C9 | 1.384 |
| C9:C10 | 1.389 |
| C2-O11 | 1.348 |
| O11-N12 | 1.442 |
| N12=C13 | 1.274 |
| C13-C14 | 1.493 |
| C14-C15 | 1.532 |
| C15-O16 | 1.410 |
| C10:C4 | 1.396 |

| angle | value (degrees) |
| --- | --- |
| O1-C2-C3 | 125.8 |
| O1-C2-O11 | 124.2 |
| C3-C2-O11 | 110.0 |
| C2-C3-C4 | 111.9 |
| C3-C4-C5 | 121.0 |
| C3-C4-C10 | 119.9 |
| C5-C4-C10 | 119.0 |
| C4-C5-C6 | 121.0 |
| C5-C6-C7 | 118.4 |
| C6-C7-F8 | 118.9 |
| C6-C7-C9 | 122.3 |
| F8-C7-C9 | 118.8 |
| C7-C9-C10 | 118.6 |
| C9-C10-C4 | 120.7 |

O=C(Cc1ccc(F)cc1)O/N=C/F

| bond | length (Å) |
| --- | --- |
| O1=C2 | 1.195 |
| C2-C3 | 1.507 |
| C3-C4 | 1.513 |
| C4:C5 | 1.395 |
| C5:C6 | 1.389 |
| C6:C7 | 1.383 |
| C7-F8 | 1.343 |
| C7:C9 | 1.382 |
| C9:C10 | 1.391 |
| C2-O11 | 1.377 |
| O11-N12 | 1.407 |
| N12=C13 | 1.262 |
| C13-F14 | 1.319 |
| C10:C4 | 1.392 |

| angle | value (degrees) |
| --- | --- |
| O1-C2-C3 | 125.2 |
| O1-C2-O11 | 116.5 |
| C3-C2-O11 | 118.3 |
| C2-C3-C4 | 110.4 |
| C3-C4-C5 | 119.8 |
| C3-C4-C10 | 121.0 |
| C5-C4-C10 | 119.1 |
| C4-C5-C6 | 120.8 |
| C5-C6-C7 | 118.4 |
| C6-C7-F8 | 118.8 |
| C6-C7-C9 | 122.3 |
| F8-C7-C9 | 118.9 |
| C7-C9-C10 | 118.5 |
| C9-C10-C4 | 120.8 |

O=C(Cc1ccc(F)cc1)O/N=C\F

| bond | length (Å) |
| --- | --- |
| O1=C2 | 1.191 |
| C2-C3 | 1.508 |
| C3-C4 | 1.510 |
| C4:C5 | 1.392 |
| C5:C6 | 1.391 |
| C6:C7 | 1.382 |
| C7-F8 | 1.343 |
| C7:C9 | 1.383 |
| C9:C10 | 1.389 |
| C2-O11 | 1.377 |
| O11-N12 | 1.401 |
| N12=C13 | 1.263 |
| C13-F14 | 1.323 |
| C10:C4 | 1.394 |

| angle | value (degrees) |
| --- | --- |
| O1-C2-C3 | 126.7 |
| O1-C2-O11 | 125.0 |
| C3-C2-O11 | 108.3 |
| C2-C3-C4 | 109.9 |
| C3-C4-C5 | 120.8 |
| C3-C4-C10 | 120.0 |
| C5-C4-C10 | 119.1 |
| C4-C5-C6 | 120.9 |
| C5-C6-C7 | 118.4 |
| C6-C7-F8 | 118.9 |
| C6-C7-C9 | 122.3 |
| F8-C7-C9 | 118.8 |
| C7-C9-C10 | 118.4 |
| C9-C10-C4 | 120.8 |

O=C(Cc1ccc([N+](=O)[O-])cc1)O/N=C/B(O)O

| bond | length (Å) |
| --- | --- |
| O1=C2 | 1.193 |
| C2-C3 | 1.511 |
| C3-C4 | 1.509 |
| C4:C5 | 1.396 |
| C5:C6 | 1.387 |
| C6:C7 | 1.387 |
| C7-N8 | 1.468 |
| N8=O9 | 1.222 |
| N8-O10 | 1.222 |
| C7:C11 | 1.385 |
| C11:C12 | 1.388 |
| C2-O13 | 1.369 |
| O13-N14 | 1.413 |
| N14=C15 | 1.277 |
| C15-B16 | 1.576 |
| B16-O17 | 1.353 |
| B16-O18 | 1.354 |
| C12:C4 | 1.393 |

| angle | value (degrees) |
| --- | --- |
| O1-C2-C3 | 125.9 |
| O1-C2-O13 | 125.4 |
| C3-C2-O13 | 108.7 |
| C2-C3-C4 | 109.6 |
| C3-C4-C5 | 119.8 |
| C3-C4-C12 | 120.7 |
| C5-C4-C12 | 119.5 |
| C4-C5-C6 | 120.6 |
| C5-C6-C7 | 118.4 |
| C6-C7-N8 | 118.9 |
| C6-C7-C11 | 122.4 |
| N8-C7-C11 | 118.8 |
| C7-N8-O9 | 117.6 |
| C7-N8-O10 | 117.6 |

O=C(Cc1ccc([N+](=O)[O-])cc1)O/N=C/[N+](=O)[O-]

| bond | length (Å) |
| --- | --- |
| O1=C2 | 1.189 |
| C2-C3 | 1.508 |
| C3-C4 | 1.513 |
| C4:C5 | 1.394 |
| C5:C6 | 1.389 |
| C6:C7 | 1.385 |
| C7-N8 | 1.469 |
| N8=O9 | 1.222 |
| N8-O10 | 1.222 |
| C7:C11 | 1.386 |
| C11:C12 | 1.387 |
| C2-O13 | 1.396 |
| O13-N14 | 1.381 |
| N14=C15 | 1.264 |
| C15-N16 | 1.463 |
| N16=O17 | 1.223 |
| N16-O18 | 1.216 |
| C12:C4 | 1.396 |

| angle | value (degrees) |
| --- | --- |
| O1-C2-C3 | 126.1 |
| O1-C2-O13 | 116.1 |
| C3-C2-O13 | 117.8 |
| C2-C3-C4 | 110.8 |
| C3-C4-C5 | 120.9 |
| C3-C4-C12 | 119.4 |
| C5-C4-C12 | 119.7 |
| C4-C5-C6 | 120.4 |
| C5-C6-C7 | 118.5 |
| C6-C7-N8 | 118.8 |
| C6-C7-C11 | 122.4 |
| N8-C7-C11 | 118.8 |
| C7-N8-O9 | 117.5 |
| C7-N8-O10 | 117.6 |